# Conformers, computed (gas phase, atoms numbered as in the SMILES, hydrogens last, ±0.4 kJ/mol)

## C[S@@](=O)CC(=S)C1CCC1

conformer,shape,ΔE (kJ/mol)
1,C1-S2-C4-C5 -53°; S2-C4-C5-S6 106°; C4-C5-C7-C8 -168°,0.00
2,C1-S2-C4-C5 -55°; S2-C4-C5-S6 107°; C4-C5-C7-C8 116°,4.52
3,C1-S2-C4-C5 -177°; S2-C4-C5-S6 -92°; C4-C5-C7-C8 175°,5.53
4,C1-S2-C4-C5 -53°; S2-C4-C5-S6 98°; C4-C5-C7-C8 98°,9.43
5,C1-S2-C4-C5 -179°; S2-C4-C5-S6 -103°; C4-C5-C7-C8 -114°,10.27

## C[S@@](=O)CC(=S)Cl

conformer,shape,ΔE (kJ/mol)
1,C1-S2-C4-C5 59°; S2-C4-C5-S6 -113°,0.00
2,C1-S2-C4-C5 -58°; S2-C4-C5-S6 -75°,1.98
3,C1-S2-C4-C5 -176°; S2-C4-C5-S6 107°,3.55

## C[S@@](=O)CC(=S)S(C)(=O)=O

conformer,shape,ΔE (kJ/mol)
1,C1-S2-C4-C5 71°; S2-C4-C5-S6 57°; C4-C5-S7-C8 -179°,0.00
2,C1-S2-C4-C5 -83°; S2-C4-C5-S6 88°; C4-C5-S7-C8 119°,1.24
3,C1-S2-C4-C5 -165°; S2-C4-C5-S6 -75°; C4-C5-S7-C8 -109°,3.53

## C[S@@](=O)CC(O)=S

conformer,shape,ΔE (kJ/mol)
1,C1-S2-C4-C5 -57°; S2-C4-C5-O6 -45°; C4-C5-O6-H13 11°; hydrogen bond O6-H···O3 1.70 Å,0.00
2,C1-S2-C4-C5 -169°; S2-C4-C5-O6 48°; C4-C5-O6-H13 -11°; hydrogen bond O6-H···O3 1.76 Å,10.36
3,C1-S2-C4-C5 66°; S2-C4-C5-O6 69°; C4-C5-O6-H13 -179°,11.70
4,C1-S2-C4-C5 -177°; S2-C4-C5-O6 102°; C4-C5-O6-H13 -177°,16.22
5,C1-S2-C4-C5 -53°; S2-C4-C5-O6 94°; C4-C5-O6-H13 -178°,16.42

## CSC(=S)CCCl

conformer,shape,ΔE (kJ/mol)
1,C1-S2-C3-S4 -1°; S2-C3-C5-C6 121°; C3-C5-C6-Cl7 -66°,0.00
2,C1-S2-C3-S4 0°; S2-C3-C5-C6 113°; C3-C5-C6-Cl7 -179°,0.74
3,C1-S2-C3-S4 1°; S2-C3-C5-C6 62°; C3-C5-C6-Cl7 61°,6.54
4,C1-S2-C3-S4 2°; S2-C3-C5-C6 68°; C3-C5-C6-Cl7 63°,6.66

## CSC(=S)CP(C)C

conformer,shape,ΔE (kJ/mol)
1,C1-S2-C3-S4 2°; S2-C3-C5-P6 97°; C3-C5-P6-C7 62°,0.00
2,C1-S2-C3-S4 2°; S2-C3-C5-P6 88°; C3-C5-P6-C7 -180°,2.79
3,C1-S2-C3-S4 1°; S2-C3-C5-P6 110°; C3-C5-P6-C7 -67°,4.69